**Bond dissociation enthalpies (calculated, isolated molecules, 298.15 K, ±0.4 kcal/mol)**

**O=C1CC(Cl)N1**

bond  radicals formed                       bond dissociation enthalpy (kcal/mol)
C-Cl  O=C1C[CH]N1 + chlorine atom, [Cl]     84.0
C-H   O=C1[CH]C(Cl)N1 + hydrogen atom, [H]  101.4
C-H   O=C1C[C](Cl)N1 + hydrogen atom, [H]   97.6
N-H   O=C1CC(Cl)[N]1 + hydrogen atom, [H]   112.0

**O=C1CC(F)N1**

bond  radicals formed                      bond dissociation enthalpy (kcal/mol)
C-F   O=C1C[CH]N1 + fluorine atom, [F]     116.7
C-H   O=C1[CH]C(F)N1 + hydrogen atom, [H]  102.3
C-H   O=C1C[C](F)N1 + hydrogen atom, [H]   101.6
N-H   O=C1CC(F)[N]1 + hydrogen atom, [H]   113.1